## Computed electron affinities of radicals (isolated molecules, 298.15 K, ±0.03 eV)

{"radical": "[O]CCC#Cn1nnnc1C(B(O)O)C(=O)c1cnon1", "anion": "O=C(c1cnon1)C(B(O)O)c1nnnn1C#CCC[O-]", "electron_affinity_ev": 3.180}
{"radical": "[O]B(O)C(C(=O)c1cnon1)c1nnnn1C#CCCO", "anion": "O=C(c1cnon1)C(B([O-])O)c1nnnn1C#CCCO", "electron_affinity_ev": 5.105}